**Computed reaction enthalpies from bond strengths (isolated molecules, 298.15 K, bond dissociation enthalpies in kJ/mol, ±3 kJ/mol)**

OCc1cccc(C=CCC2CC2)c1 + ammonia, N -> Nc1cccc(CO)c1 + allylcyclopropane, C=CCC1CC1: ΔH 36 kJ/mol
  broken: C-C in OCc1cccc(C=CCC2CC2)c1 488, N-H in ammonia, N 449
  formed: C-N in Nc1cccc(CO)c1 436, C-H in allylcyclopropane, C=CCC1CC1 465